**Calculated enthalpies of isomers (isolated molecules, 298.15 K)**

**C10H11NO3 (±3 kJ/mol)**

isomer: relative enthalpy (kJ/mol)
- CC(=O)[C@H](Nc1ccccc1)C(=O)O: 0
- Cc1ccc(N[C@H](C=O)C(=O)O)cc1: 25
- N[C@H](C=O)C(=O)OCc1ccccc1: 66
- N[C@H](C(=O)OCC=O)c1ccccc1: 75

**C13H21NOS2 (±1.1 kJ/mol)**

- O=C(N[C@]12CCCC[C@H]1CSCS2)C1CCC1: 0
- O=C(N[C@]12CCCC[C@@H]1CSCS2)C1CCC1: 10

**C9H12O2 (±0.9 kJ/mol)**

- C#CCC(=C)CO/C=C\OC: 0
- C#CCC(=C)CO/C=C/OC: 0